# Calculated bonds broken and formed (gas phase, 298.15 K, bond dissociation enthalpies in kcal/mol, ±0.6 kcal/mol)

COc1cccc(C(=O)OCCl)c1 + water, O -> O=C(OCCl)c1cccc(O)c1 + methanol, CO; broken C-O in COc1cccc(C(=O)OCCl)c1 102.7, O-H in water, O 118.6; formed C-O in O=C(OCCl)c1cccc(O)c1 112.0, O-H in methanol, CO 104.7; ΔH 221.3 - 216.7 = 4.6 kcal/mol

CC(C)(N)Cc1ccccc1 + hydrogen sulfide, S -> methanethiol, CS + CC(N)Cc1ccccc1; broken C-C in CC(C)(N)Cc1ccccc1 82.2, S-H in hydrogen sulfide, S 90.9; formed C-S in methanethiol, CS 74.4, C-H in CC(N)Cc1ccccc1 91.3; ΔH 173.1 - 165.7 = 7.4 kcal/mol